Bond dissociation enthalpies of CC(C)C1CC(C(=O)Nc2ccncc2)C(C)CS1, computed (isolated molecules, 298.15 K, ±3 kJ/mol)

bond: radicals formed | bond dissociation enthalpy (kJ/mol)
- C-C: isopropyl radical, C[CH]C + CC1CS[CH]CC1C(=O)Nc1ccncc1 | 343
- C-C: methyl radical, [CH3] + C[CH]C1CC(C(=O)Nc2ccncc2)C(C)CS1 | 363
- C-C: CC1[CH]CC(C(C)C)SC1 + O=[C]Nc1ccncc1 | 366
- C-N: CC(C)C1CC([C]=O)C(C)CS1 + [NH]c1ccncc1 | 366
- C-C: CC(C)C1CC(C(=O)Nc2ccncc2)[CH]CS1 + methyl radical, [CH3] | 367
- C-H: CC(C)[C]1CC(C(=O)Nc2ccncc2)C(C)CS1 + hydrogen atom, [H] | 385
- C-H: CC(C)C1CC(C(=O)Nc2ccncc2)C(C)[CH]S1 + hydrogen atom, [H] | 390
- C-H: CC1CSC(C(C)C)C[C]1C(=O)Nc1ccncc1 + hydrogen atom, [H] | 391
- C-H: C[C]1CSC(C(C)C)CC1C(=O)Nc1ccncc1 + hydrogen atom, [H] | 403
- C-H: CC(C)C1[CH]C(C(=O)Nc2ccncc2)C(C)CS1 + hydrogen atom, [H] | 405
- C-H: C[C](C)C1CC(C(=O)Nc2ccncc2)C(C)CS1 + hydrogen atom, [H] | 406
- N-H: CC(C)C1CC(C(=O)[N]c2ccncc2)C(C)CS1 + hydrogen atom, [H] | 421
- C-H: [CH2]C(C)C1CC(C(=O)Nc2ccncc2)C(C)CS1 + hydrogen atom, [H] | 425
- C-H: [CH2]C1CSC(C(C)C)CC1C(=O)Nc1ccncc1 + hydrogen atom, [H] | 427
- C-H: CC(C)C1CC(C(=O)Nc2c[c]ncc2)C(C)CS1 + hydrogen atom, [H] | 457
- C-N: CC(C)C1CC(C([NH])=O)C(C)CS1 + [c]1ccncc1 | 465
- C-H: CC(C)C1CC(C(=O)Nc2[c]cncc2)C(C)CS1 + hydrogen atom, [H] | 482